## Geometry, calculated (gas phase, Å, at the energy minimum)

### SC1CCN(c2ccccc2)CC1, C11H15NS

28
SC1CCN(c2ccccc2)CC1
H -0.3372 -1.1801 2.5722
C 0.6024 1.2663 -1.8919
H -1.6335 -2.8393 0.3773
H 0.2306 -3.6735 2.9171
H 0.1849 2.2999 1.3018
H 1.3635 -1.1352 -1.1528
S -0.7908 -4.0816 2.1536
C 0.3526 1.1735 -0.5208
C -0.8096 -2.6290 1.0661
C 0.4108 -1.2565 -0.6399
H -0.3651 -1.4140 -1.4077
H 0.5523 4.4786 0.2395
C 0.8111 3.6691 -1.7349
C -1.1091 -1.3396 1.8156
N 0.1504 -0.0588 0.1398
H 0.6632 -3.3710 -0.3234
H 1.3119 -2.3544 0.9633
C 0.5597 3.5837 -0.3669
C 0.8351 2.5051 -2.4868
H -1.9488 -0.2713 0.1418
H 0.6111 0.3804 -2.5079
C 0.4768 -2.4759 0.2695
H -2.0690 -1.4139 2.3262
H 0.9898 4.6272 -2.2003
H -1.2903 0.7630 1.4076
C 0.3400 2.3553 0.2335
H 1.0261 2.5504 -3.5498
C -1.1190 -0.1585 0.8583

Rotational constants (GHz): 2.513, 0.302, 0.279

### CP(C)(=O)c1cccc(-c2ccc(N)cc2)c1, C14H16NOP

33
CP(C)(=O)c1cccc(-c2ccc(N)cc2)c1
H -1.1670 -1.5481 -4.1595
C 1.4076 -1.1593 1.0229
C 1.4021 0.9830 2.1257
C -0.0551 0.5767 0.2447
P -0.2633 3.0979 1.2896
C -0.4373 -1.1250 -2.1913
H 1.6112 4.0809 0.1973
H 1.9014 3.9708 1.9458
H -1.2277 4.3233 3.0959
H 2.6477 -0.6653 2.7003
C 1.8862 -0.3139 2.0182
H 0.0341 -3.4177 0.2424
H -0.0948 3.0956 3.7077
H -1.8689 -5.0436 -3.6762
H -0.3310 -0.0681 -2.3950
N -1.4583 -4.1819 -3.9945
C -0.9081 -1.9598 -3.1926
H -1.7028 2.6155 3.1256
C -0.2105 -2.9999 -0.7249
O -1.2834 3.3307 0.2481
H 1.7851 1.6356 2.9001
C -1.0398 -3.3319 -2.9701
C 1.1599 4.1971 1.1808
C -0.6834 -3.8417 -1.7204
C -0.0766 -1.6257 -0.9375
C -0.8718 3.3014 2.9727
H -2.0331 -3.7383 -4.6911
H 1.8159 -2.1566 0.9299
C 0.4292 -0.7303 0.1221
H -0.8295 0.9433 -0.4168
H 0.8198 5.2253 1.2958
C 0.4269 1.4320 1.2318
H -0.7850 -4.9020 -1.5273

Rotational constants (GHz): 0.992, 0.192, 0.171

### C=Cc1ccc(-c2ccc(N)cc2)s1, C12H11NS

25
C=Cc1ccc(-c2ccc(N)cc2)s1
C 1.6338 1.6500 -2.2874
S -0.5938 -1.2329 1.3852
C -2.8549 -2.6644 2.1896
H 3.8875 2.7897 -2.8247
C 2.6305 2.0699 -1.4035
C -2.2641 -3.2212 3.2533
H 3.2766 2.0410 0.6444
C 1.4409 0.9690 0.3885
C -2.2351 -1.7503 1.2491
C -2.8263 -1.1801 0.1498
C -1.9599 -0.3237 -0.5739
C 0.5633 0.8947 -1.8372
C -0.7050 -0.2401 -0.0255
H -2.8080 -3.8936 3.8987
N 3.6809 2.8755 -1.8440
C 2.5193 1.7168 -0.0577
H -1.2305 -3.0192 3.5010
H -3.8924 -2.8947 1.9765
H 4.5155 2.8122 -1.2859
H -3.8559 -1.3684 -0.1167
H 1.7055 1.9103 -3.3357
H -2.2564 0.2345 -1.4489
H 1.3676 0.7254 1.4405
C 0.4402 0.5431 -0.4892
H -0.1795 0.5564 -2.5466

Rotational constants (GHz): 2.205, 0.279, 0.251